## Calculated enthalpies of isomers (gas phase, 298.15 K)

### C13H13NO2S (±0.012 eV)

isomer: relative enthalpy (eV)
COc1ccc(/C(Cc2cccs2)=N/O)cc1: 0.000
COc1ccc(/C(Cc2cccs2)=N\O)cc1: 0.081

### C8H13NO (±0.009 eV)

C#C[C@H]1CCC[C@@H](CN)O1: 0.000
C#C[C@H]1CCC[C@H](CN)O1: 0.001

### C12H19BrFNO3S (±0.013 eV)

COC(=O)[C@H](O)C[C@H]1CN[C@H]2CC[C@@H](F)CS[C@@]12Br: 0.000
COC(=O)[C@H](O)C[C@H]1CN[C@H]2CC[C@H](F)CS[C@@]12Br: 0.005
COC(=O)[C@H](O)C[C@H]1CN[C@H]2CC[C@@H](F)CS[C@]12Br: 0.042
COC(=O)[C@H](O)C[C@H]1CN[C@@H]2CC[C@@H](F)CS[C@]12Br: 0.151

### C11H9ClN2O (±0.03 eV)

N#Cc1ccc([C@H]2NC(=O)[C@@H]2CCl)cc1: 0.000
N#Cc1ccc(C[C@](O)(C#N)CCl)cc1: 0.153
N#Cc1ccc([C@](O)(C#N)CCCl)cc1: 0.218
N#CC/C=N/C(=O)Cc1ccc(Cl)cc1: 0.285

### C7H15N3O3 (±0.01 eV)

CN1CCO[C@]1(CN)[C@H](O)C(N)=O: 0.000
CN1CCO[C@]1(CN)[C@@H](O)C(N)=O: 0.001

### C8H18BCl2N3O2S (±0.012 eV)

C[C@H](Cl)[C@H]1C[C@@H](Cl)[C@H](NN)[C@@H](B(O)O)SCN1: 0.000
C[C@H](Cl)[C@H]1C[C@H](Cl)[C@H](NN)[C@@H](B(O)O)SCN1: 0.012
C[C@H](Cl)[C@H]1C[C@H](Cl)[C@@H](NN)[C@H](B(O)O)SCN1: 0.023
C[C@H](Cl)[C@H]1C[C@@H](Cl)[C@@H](NN)[C@@H](B(O)O)SCN1: 0.066